Reaction thermochemistry (computed, isolated molecules, 298.15 K, ±0.5 kcal/mol):

reaction: type; ΔH (kcal/mol); Gibbs energy of reaction (kcal/mol)
ON=C(Cl)CS + [H][H] -> ONC(Cl)CS: hydrogenation of the C=N bond; -17.5; -8.5
ON=C(Cl)CS + ClCl -> ON=C(Cl)C(S)Cl + Cl: chlorination of a saturated carbon; -24.0; -23.4
ON=C(Cl)CS + C -> CC(Cl)=NO + CS: exchange of groups with methane; 1.4; -0.6
ON=C(Cl)CS + C -> CCS + ON=CCl: exchange of groups with methane; 6.8; 4.7
ON=C(F)CCl + O -> OCC(F)=NO + Cl: exchange of chlorine for hydroxyl; 4.4; 4.9
ON=C(F)CCl + [H][H] -> ONC(F)CCl: hydrogenation of the C=N bond; -19.0; -10.1
ON=C(F)CCl + ClCl -> ON=C(F)C(Cl)Cl + Cl: chlorination of a saturated carbon; -23.5; -22.9
ON=C(F)CCl + C -> CC(F)=NO + CCl: exchange of groups with methane; -0.9; -2.1
ON=C(F)CCl + C -> CCCl + ON=CF: exchange of groups with methane; 4.3; 2.5